Isomers of C13H14O3, calculated (isolated molecules, 298.15 K, machine-learned potential, ±1.1 kJ/mol)

isomer,enthalpy above the lowest of these (kJ/mol)
Cc1ccc([C@@H]2CC[C@@H](C(=O)O)C2=O)cc1,0
Cc1ccc([C@@H]2CC[C@H](C(=O)O)C2=O)cc1,1